# Conformers, calculated (gas phase, atoms numbered as in the SMILES, hydrogens last, ±0.4 kJ/mol)

## C=C/C=C\Oc1ccccc1

conformer: shape | energy above the lowest (kJ/mol)
1: C1-C2-C3-C4 -178°; C3-C4-O5-C6 -154°; C4-O5-C6-C7 -153° | 0.0
2: C1-C2-C3-C4 -178°; C3-C4-O5-C6 -150°; C4-O5-C6-C7 -150° | 0.1
3: C1-C2-C3-C4 6°; C3-C4-O5-C6 158°; C4-O5-C6-C7 -34° | 9.7

## C=CC[C@@H](C=C)O/C=C/OC(C)=O

1: C1-C2-C3-C4 119°; C2-C3-C4-C5 -61°; C3-C4-C5-C6 -110°; C3-C4-O7-C8 163°; C4-O7-C8-C9 1° | 0.0
2: C1-C2-C3-C4 110°; C2-C3-C4-C5 74°; C3-C4-C5-C6 -108°; C3-C4-O7-C8 78°; C4-O7-C8-C9 0° | 1.4
3: C1-C2-C3-C4 110°; C2-C3-C4-C5 58°; C3-C4-C5-C6 107°; C3-C4-O7-C8 157°; C4-O7-C8-C9 8° | 2.4
4: C1-C2-C3-C4 123°; C2-C3-C4-C5 -64°; C3-C4-C5-C6 113°; C3-C4-O7-C8 157°; C4-O7-C8-C9 6° | 3.1
5: C1-C2-C3-C4 -123°; C2-C3-C4-C5 -66°; C3-C4-C5-C6 123°; C3-C4-O7-C8 76°; C4-O7-C8-C9 3° | 4.3

## C1CNC[C@@H]2CCOCC[C@@H]2C1

1: differs in other angles | 0.0
2: differs in other angles | 8.0
3: differs in other angles | 9.2
4: differs in other angles | 12.8
5: differs in other angles | 16.8

## C1CNC[C@@H]2CCOCC[C@H]2C1

1: differs in other angles | 0.0
2: differs in other angles | 7.0
3: differs in other angles | 8.8
4: differs in other angles | 11.3
5: differs in other angles | 14.4

## O=C/C=N/OC(=O)COc1ccccc1

1: O1-C2-C3-N4 -180°; C3-N4-O5-C6 178°; N4-O5-C6-O7 2°; O5-C6-C8-O9 21°; C6-C8-O9-C10 69° | 0.0
2: O1-C2-C3-N4 -179°; C3-N4-O5-C6 -179°; N4-O5-C6-O7 4°; O5-C6-C8-O9 23°; C6-C8-O9-C10 69° | 0.0
3: O1-C2-C3-N4 -180°; C3-N4-O5-C6 179°; N4-O5-C6-O7 4°; O5-C6-C8-O9 24°; C6-C8-O9-C10 67° | 0.0
4: O1-C2-C3-N4 -179°; C3-N4-O5-C6 -178°; N4-O5-C6-O7 0°; O5-C6-C8-O9 177°; C6-C8-O9-C10 -76° | 2.6

## COc1ccccc1CCc1cnncn1

1: C1-O2-C3-C4 6°; C7-C8-C9-C10 -88°; C8-C9-C10-C11 -66°; C9-C10-C11-C12 89° | 0.0
2: C1-O2-C3-C4 3°; C7-C8-C9-C10 103°; C8-C9-C10-C11 -61°; C9-C10-C11-C12 96° | 3.6
3: C1-O2-C3-C4 2°; C7-C8-C9-C10 104°; C8-C9-C10-C11 -58°; C9-C10-C11-C12 98° | 3.7